Vibrations (computed, isolated molecules, harmonic)

**CC(=O)Nc1cc2cccc(NC(C)=O)c2[nH]1, C12H13N3O2**

Vibrational wavenumbers, cm⁻¹: 33, 38, 46, 54, 67, 83, 97, 155, 171, 220, 252, 281, 312, 337, 362, 369, 491, 495, 505, 523, 551, 561, 588, 595, 615, 631, 639, 656, 686, 729, 739, 743, 793, 820, 878, 891, 963, 965, 970, 1010, 1012, 1046, 1058, 1059, 1080, 1091, 1176, 1190, 1235, 1262, 1273, 1278, 1326, 1369, 1395, 1405, 1407, 1450, 1471, 1479, 1482, 1498, 1500, 1531, 1537, 1559, 1628, 1641, 1680, 1750, 1758, 3057, 3058, 3134, 3143, 3150, 3163, 3172, 3188, 3205, 3249, 3564, 3642, 3659
Zero-point energy: 150.0 kcal/mol
Entropy at 298.15 K (vibrations below 60 cm^-1 counted as 60): 539.6 J/(mol K)
Rotational constants (GHz): 0.628, 0.376, 0.240

**CC(=O)Nc1cc2cccc(OC(C)=O)c2[nH]1, C12H12N2O3**

Vibrational wavenumbers, cm⁻¹: 23, 30, 48, 62, 69, 74, 95, 132, 175, 211, 256, 289, 312, 335, 362, 374, 496, 498, 526, 536, 546, 568, 584, 606, 618, 630, 660, 669, 725, 739, 745, 793, 815, 883, 890, 927, 965, 968, 1014, 1016, 1044, 1059, 1063, 1071, 1081, 1173, 1183, 1229, 1254, 1266, 1270, 1334, 1355, 1389, 1408, 1409, 1451, 1479, 1480, 1487, 1489, 1503, 1530, 1544, 1624, 1647, 1685, 1744, 1817, 3060, 3066, 3143, 3147, 3149, 3184, 3186, 3200, 3212, 3251, 3614, 3660
Zero-point energy: 141.8 kcal/mol
Entropy at 298.15 K (vibrations below 60 cm^-1 counted as 60): 539.1 J/(mol K)
Rotational constants (GHz): 0.654, 0.372, 0.246

**CC(=O)Nc1cc2cccc(S(C)(=O)=O)c2[nH]1, C11H12N2O3S**

Vibrational wavenumbers, cm⁻¹: 33, 40, 50, 69, 85, 100, 169, 174, 213, 220, 272, 283, 301, 323, 336, 362, 396, 463, 494, 497, 534, 549, 564, 595, 602, 621, 650, 660, 711, 741, 758, 772, 792, 811, 881, 923, 948, 969, 976, 981, 990, 1013, 1041, 1058, 1076, 1156, 1177, 1183, 1209, 1236, 1263, 1323, 1340, 1352, 1374, 1389, 1407, 1446, 1459, 1462, 1478, 1486, 1500, 1527, 1530, 1613, 1636, 1672, 1756, 3057, 3059, 3138, 3161, 3162, 3174, 3186, 3200, 3213, 3254, 3577, 3657
Zero-point energy: 140.0 kcal/mol
Entropy at 298.15 K (vibrations below 60 cm^-1 counted as 60): 532.3 J/(mol K)
Rotational constants (GHz): 0.678, 0.313, 0.226

**CC(=O)Nc1cccc2cc(C#N)[nH]c12, C11H9N3O**

Vibrational wavenumbers, cm⁻¹: 33, 41, 88, 93, 105, 180, 228, 243, 265, 297, 335, 425, 468, 473, 537, 545, 564, 578, 588, 612, 630, 637, 674, 711, 745, 766, 788, 828, 888, 892, 970, 971, 1004, 1017, 1060, 1076, 1097, 1162, 1188, 1248, 1273, 1285, 1328, 1372, 1388, 1411, 1445, 1460, 1478, 1500, 1530, 1568, 1576, 1628, 1672, 1743, 2282, 3061, 3145, 3154, 3170, 3196, 3212, 3265, 3503, 3634
Zero-point energy: 114.8 kcal/mol
Entropy at 298.15 K (vibrations below 60 cm^-1 counted as 60): 472.0 J/(mol K)
Rotational constants (GHz): 0.769, 0.535, 0.319